# Electron affinities of radicals (calculated, gas phase, 298.15 K, from a machine-learned potential, ±0.4 kcal/mol)

| radical | anion | electron affinity (kcal/mol) |
| --- | --- | --- |
| [NH]CCOc1nnco1 | [NH-]CCOc1nnco1 | 29.3 |
| C=C[CH]C(N)=O | C=C[CH-]C(N)=O | 36.5 |
| CC(Br)=N[O] | CC(Br)=N[O-] | 43.7 |
| C[CH]C(=O)F | C[CH-]C(=O)F | 44.6 |
| [O]CCCO[SiH3] | [O-]CCCO[SiH3] | 46.8 |
| [CH2]C(=O)OC=CON=O | [CH2-]C(=O)OC=CON=O | 54.3 |
| N#C[CH]C(=N)N | N#C[CH-]C(=N)N | 55.0 |
| N#CCC([NH])=N | N#CCC(=N)[NH-] | 61.0 |
| Cn1nnc([S])n1 | Cn1nnc([S-])n1 | 63.1 |
| C=CCC([NH])=O | C=CCC([NH-])=O | 68.1 |
| Cn1cnc(C([O])=O)n1 | Cn1cnc(C(=O)[O-])n1 | 78.9 |
| [O]c1ccncn1 | [O-]c1ccncn1 | 79.7 |
| C=CN(Cl)C([O])=O | C=CN(Cl)C(=O)[O-] | 95.5 |